## Computed enthalpies of isomers (gas phase, 298.15 K)

### C7H13FO (±0.19 kcal/mol)

isomer,relative enthalpy (kcal/mol)
C[C@@]1(CCO)CC[C@H]1F,0.1
C[C@@]1(CCO)CC[C@@H]1F,0.0

### C13H18N4O2 (±0.3 kcal/mol)

isomer,relative enthalpy (kcal/mol)
O=C(Nc1ccnnc1)[C@@H]1C[C@@H]2CCC[C@H]2[C@H](O)N1,0.0
O=C(Nc1ccnnc1)[C@@H]1C[C@@H]2CCC[C@@H]2[C@@H](O)N1,1.2
O=C(Nc1ccnnc1)[C@@H]1C[C@@H]2CCC[C@H]2[C@@H](O)N1,0.6
O=C(Nc1ccnnc1)[C@@H]1C[C@H]2CCC[C@@H]2[C@H](O)N1,4.0

### C16H24O (±0.3 kcal/mol)

isomer,relative enthalpy (kcal/mol)
CC(C)(C)[C@@H]1CCC[C@@H](Cc2ccccc2)O1,3.2
CC(C)(C)[C@@H]1CCC[C@H](Cc2ccccc2)O1,0.0

### C13H10FN5O2 (±0.9 kcal/mol)

isomer,relative enthalpy (kcal/mol)
NC(=O)c1c(F)cnc(Nc2ccc3[nH]ncc3c2)c1O,0.0
Fc1cc(COc2[nH]cnc2Oc2ncccn2)ccn1,33.1

### C12H21NO3 (±0.3 kcal/mol)

isomer,relative enthalpy (kcal/mol)
CC(C)(C)[C@@H]1CC[C@@H](C(=O)O)[C@H](C(N)=O)C1,0.0
CC(C)(C)[C@@H]1CC[C@@H](C(=O)O)[C@@H](C(N)=O)C1,2.6
CC(C)(C)[C@@H]1CC[C@H](C(=O)O)[C@H](C(N)=O)C1,2.0
CC(C)(C)[C@@H]1CC[C@H](C(=O)O)[C@@H](C(N)=O)C1,2.2

### C9H8N2O2 (±0.6 kcal/mol)

isomer,relative enthalpy (kcal/mol)
C#Cc1ccc(N)c([N+](=O)[O-])c1C,63.5
O[C@@H](c1ccccc1)c1ncon1,0.0

### C11H22Si (±0.5 kcal/mol)

isomer,relative enthalpy (kcal/mol)
CC[C@@H]1CCC=C[C@H]1[Si](C)(C)C,11.5
CC[C@@H]1C=CCC[C@H]1[Si](C)(C)C,13.1
C[Si](C)(C)[C@@H]1CC[C@H]1C1CCC1,40.2
C[Si](C)(C)[C@@H]1C[C@H]2CCC[C@@H]1C2,0.0
C=C[C@@H]1CCC[C@H]([Si](C)(C)C)C1,13.1
C[Si](C)(C)[C@@H]1CC[C@H](C2CC2)C1,24.3
C=C[C@H]1CC[C@H]([Si](C)(C)C)CC1,13.2
C[Si](C)(C)[C@@H]1CC[C@@H]2CC[C@@H]2C1,19.0
CC(C)C1=CCC[C@@H]1[Si](C)(C)C,11.8
C=CC[C@@H]1CC[C@H]([Si](C)(C)C)C1,18.3
CC(C)/C=C(/C1CC1)[Si](C)(C)C,35.6

### C11H21NO2 (±0.2 kcal/mol)

isomer,relative enthalpy (kcal/mol)
CCO[C@@H]1CCOC[C@@H]2NC[C@@H](C)[C@@H]21,0.0
CCO[C@@H]1CCOC[C@@H]2NC[C@@H](C)[C@H]21,2.6
CCO[C@@H]1CCOC[C@@H]2NC[C@H](C)[C@@H]21,1.7
CCO[C@@H]1CCOC[C@@H]2NC[C@H](C)[C@H]21,0.5